Reaction energies (computed, gas phase, 298.15 K, machine-learned potential, ±0.03 eV)

reaction	ΔH (eV)	Gibbs energy of reaction (eV)
N#CN1CCN(S)CC1 + water (O) -> NC(=O)N1CCN(S)CC1	-1.274	-0.772
N#CN1CCN(S)CC1 + chlorine (ClCl) -> N#CN1CCN(S)CC1Cl + hydrogen chloride (Cl)	-1.183	-1.159